Conformers, computed (gas phase, atoms numbered as in the SMILES, hydrogens last, ±0.4 kJ/mol):

C=C[C@@]1(C#N)Cc2ccc([Si](C)(C)C)cc2[C@@H](F)C1:

| conformer | shape | ΔE (kJ/mol) |
| --- | --- | --- |
| 1 | C1-C2-C3-C4 -2°; C9-C10-Si11-C12 2° | 0.0 |
| 2 | C1-C2-C3-C4 126°; C9-C10-Si11-C12 1° | 4.9 |
| 3 | C1-C2-C3-C4 -120°; C9-C10-Si11-C12 100° | 5.9 |
| 4 | C1-C2-C3-C4 -116°; C9-C10-Si11-C12 -11° | 7.2 |
| 5 | C1-C2-C3-C4 0°; C9-C10-Si11-C12 -3° | 7.7 |

C=C[C@@]1(C#N)Cc2ccc([Si](C)(C)C)cc2[C@H](F)C1:

| conformer | shape | ΔE (kJ/mol) |
| --- | --- | --- |
| 1 | C1-C2-C3-C4 8°; C9-C10-Si11-C12 3° | 0.0 |
| 2 | C1-C2-C3-C4 9°; C9-C10-Si11-C12 -81° | 0.3 |
| 3 | C1-C2-C3-C4 -124°; C9-C10-Si11-C12 64° | 1.1 |
| 4 | C1-C2-C3-C4 0°; C9-C10-Si11-C12 -174° | 1.2 |
| 5 | C1-C2-C3-C4 -123°; C9-C10-Si11-C12 168° | 6.9 |

C=C[C@@]1(C#N)N[C@@]1(Cl)N(C)C:

| conformer | shape | ΔE (kJ/mol) |
| --- | --- | --- |
| 1 | C1-C2-C3-C4 6°; N6-C7-N9-C10 156° | 0.0 |
| 2 | C1-C2-C3-C4 -3°; N6-C7-N9-C10 156° | 6.1 |
| 3 | C1-C2-C3-C4 -146°; N6-C7-N9-C10 -73° | 6.4 |
| 4 | C1-C2-C3-C4 -155°; N6-C7-N9-C10 155° | 17.6 |
| 5 | C1-C2-C3-C4 8°; N6-C7-N9-C10 141° | 26.3 |